# Calculated isomers (gas phase, 298.15 K)

## C5H6BrNO3 (±0.2 kcal/mol)

isomer	enthalpy above the lowest of these (kcal/mol)
O=C1NC(=O)[C@H](Br)[C@@H]1CO	0.6
O=C1NC(=O)[C@@H](CO)[C@@H]1Br	0.0

## C16H18O2 (±0.8 kcal/mol)

isomer	enthalpy above the lowest of these (kcal/mol)
COc1ccc(CCCOc2ccccc2)cc1	0.0
COc1ccc(/C=C/C=C/C=C/CC(C)=O)cc1	21.5

## C7H12O4 (±0.5 kcal/mol)

isomer	enthalpy above the lowest of these (kcal/mol)
CC(=O)OC[C@@H](C)OC(C)=O	8.4
CC(C)OC(=O)CCC(=O)O	0.0
CCCC(=O)OCOC(C)=O	12.4
CC(C)CC(=O)OCC(=O)O	6.7
CCCC(=O)OCC(=O)OC	18.2
CC(=O)O[C@@H](C)CCC(=O)O	0.4
CCCOC(=O)CC(=O)OC	17.7
CC(C)COC(=O)CC(=O)O	6.0
CCCOC(=O)COC(C)=O	15.3
CCC(=O)O[C@@H](C)CC(=O)O	1.7
COCCOC(=O)CC(C)=O	37.4
COC(=O)C[C@@H](C)OC(C)=O	11.7

## C14H15F3N4O2S (±0.3 kcal/mol)

isomer	enthalpy above the lowest of these (kcal/mol)
CC(C)[C@@H]1S[C@H](Oc2cnc[nH]2)Cc2ncnc(OC(F)(F)F)c21	0.0
CC(C)[C@@H]1S[C@@H](Oc2cnc[nH]2)Cc2ncnc(OC(F)(F)F)c21	0.2